**Conformers (calculated, gas phase, atoms numbered as in the SMILES, hydrogens last, from a machine-learned potential, ±0.1 kcal/mol)**

NC(=O)/C=C/[C@@H]1C[C@H]1N:

| conformer | shape | ΔE (kcal/mol) |
| --- | --- | --- |
| 1 | H10-N1-C2-O3 6°; N1-C2-C4-C5 -180°; C4-C5-C6-C7 -144°; C7-C8-N9-H18 -83° | 0.00 |
| 2 | H10-N1-C2-O3 170°; N1-C2-C4-C5 178°; C4-C5-C6-C7 -1°; C7-C8-N9-H18 -83° | 1.43 |
| 3 | H10-N1-C2-O3 -11°; N1-C2-C4-C5 20°; C4-C5-C6-C7 25°; C7-C8-N9-H18 -82° | 2.56 |
| 4 | H10-N1-C2-O3 157°; N1-C2-C4-C5 -18°; C4-C5-C6-C7 7°; C7-C8-N9-H18 -79° | 2.76 |
| 5 | H10-N1-C2-O3 -156°; N1-C2-C4-C5 21°; C4-C5-C6-C7 18°; C7-C8-N9-H18 146° | 4.16 |

NC(=O)/C=C\[C@@H]1C[C@H]1N:

| conformer | shape | ΔE (kcal/mol) |
| --- | --- | --- |
| 1 | H10-N1-C2-O3 168°; N1-C2-C4-C5 175°; C4-C5-C6-C7 -146°; C7-C8-N9-H18 -87° | 0.00 |
| 2 | H10-N1-C2-O3 165°; N1-C2-C4-C5 -22°; C4-C5-C6-C7 166°; C7-C8-N9-H18 -88° | 2.30 |
| 3 | H10-N1-C2-O3 -167°; N1-C2-C4-C5 -27°; C4-C5-C6-C7 -54°; C7-C8-N9-H18 156° | 3.20 |